Enthalpies of isomers of C6H6FNO, computed (gas phase, 298.15 K, from a machine-learned potential, ±1.7 kJ/mol)

isomer,relative enthalpy (kJ/mol)
C#C[C@@H]1CC(=O)N(F)C1,302.0
C#C[C@@H]1C(=O)N[C@@H]1CF,167.7
C#CN1C[C@@H](F)CC1=O,121.1
O=c1ccn(CF)cc1,0.0